## Conformers of C#CC[C@H](CN)Cc1ccc(C)cc1, calculated (gas phase, atoms numbered as in the SMILES, hydrogens last, ±0.004 eV)

| conformer | shape | relative energy (eV) |
| --- | --- | --- |
| 1 | C2-C3-C4-C5 59°; C3-C4-C5-N6 55°; C4-C5-N6-H21 -79°; C3-C4-C7-C8 -60°; C4-C7-C8-C9 -74° | 0.000 |
| 2 | C2-C3-C4-C5 -174°; C3-C4-C5-N6 178°; C4-C5-N6-H21 179°; C3-C4-C7-C8 61°; C4-C7-C8-C9 -92° | 0.011 |
| 3 | C2-C3-C4-C5 59°; C3-C4-C5-N6 57°; C4-C5-N6-H21 -66°; C3-C4-C7-C8 -60°; C4-C7-C8-C9 -76° | 0.014 |
| 4 | C2-C3-C4-C5 -55°; C3-C4-C5-N6 -57°; C4-C5-N6-H21 -161°; C3-C4-C7-C8 -174°; C4-C7-C8-C9 75° | 0.015 |
| 5 | C2-C3-C4-C5 -172°; C3-C4-C5-N6 64°; C4-C5-N6-H21 70°; C3-C4-C7-C8 -172°; C4-C7-C8-C9 -109° | 0.029 |